# Calculated bonds broken and formed (isolated molecules, 298.15 K, bond dissociation enthalpies in kJ/mol, ±3 kJ/mol)

CC(=O)OC=C=Cc1ccc(F)cc1 + C → COC=C=Cc1ccc(F)cc1 + CC=O
Broken: O-C in CC(=O)OC=C=Cc1ccc(F)cc1 320, C-H in C 438
Formed: O-C in COC=C=Cc1ccc(F)cc1 273, C-H in CC=O 373
ΔH = 758 - 646 = 112 kJ/mol